**Reaction enthalpies from bond strengths (calculated, isolated molecules, 298.15 K, bond dissociation enthalpies in kcal/mol, ±0.5 kcal/mol)**

C=CC(C)(C)CC + chloromethane, CCl -> CC=CC(C)(C)CC + hydrogen chloride, Cl
Broken: C-H in C=CC(C)(C)CC 110.6, C-Cl in chloromethane, CCl 83.6
Formed: C-C in CC=CC(C)(C)CC 100.9, H-Cl in hydrogen chloride, Cl 103.0
ΔH = 194.2 - 203.9 = -9.7 kcal/mol